# Enthalpies of isomers (calculated, isolated molecules, 298.15 K)

## C6H6FNO4 (±0.02 eV)

isomer	enthalpy above the lowest of these (eV)
COC(=O)[C@@H]1C(=O)NC(=O)[C@H]1F	0.710
CC(=O)O[C@@H]1C(=O)NC(=O)[C@H]1F	0.601
O=C(O)C[C@@H]1C(=O)NC(=O)[C@H]1F	0.057
O=C(O)[C@@H]1C(=O)NC(=O)[C@H]1CF	0.000

## C11H16N2O (±0.03 eV)

isomer	enthalpy above the lowest of these (eV)
CC(=O)Nc1ccc(C(C)(C)C)nc1	0.170
CC(=O)Nc1ccc(C(C)(C)C)cn1	0.000

## C13H25NO3 (±0.012 eV)

isomer	enthalpy above the lowest of these (eV)
O[C@@H]1COCN[C@H]1CCCC[C@H]1CCCCO1	0.221
O[C@@H]1COCN[C@H]1CCCC[C@@H]1CCCCO1	0.112
O[C@@H]1COCN[C@@H]1CCCC[C@@H]1CCCCO1	0.000